## Heats of reaction, computed (isolated molecules, 298.15 K, ±3 kJ/mol)

{"reaction": "CC(=O)NCN=CCC(F)(F)F + ClCl = CC(=O)NC(Cl)N=CCC(F)(F)F + Cl", "type": "chlorination of a saturated carbon", "delta_h_kj_per_mol": -123, "delta_g_kj_per_mol": -121}
{"reaction": "CC(=O)NCN=CCCN + ClCl = CC(=O)NC(Cl)N=CCCN + Cl", "type": "chlorination of a saturated carbon", "delta_h_kj_per_mol": -123, "delta_g_kj_per_mol": -124}
{"reaction": "CC(=O)NCN=CCCO = C=CC=NCNC(C)=O + O", "type": "loss of water", "delta_h_kj_per_mol": 37, "delta_g_kj_per_mol": -12}
{"reaction": "CC(=O)NCN=CCF + [H][H] = CC(=O)NCNCCF", "type": "hydrogenation of the C=N bond", "delta_h_kj_per_mol": -106, "delta_g_kj_per_mol": -67}